Enthalpies of homolysis (calculated, gas phase, 298.15 K, some bonds left out, ±0.6 kcal/mol)

**CS(=O)(=O)C1CCN(F)CC1**

bond,radicals formed,enthalpy of homolysis (kcal/mol)
C-S,[CH3] + O=[S](=O)C1CCN(F)CC1,71.4
C-S,C[S](=O)=O + FN1CC[CH]CC1,71.0
F-N,CS(=O)(=O)C1CC[N]CC1 + [F],72.0
C-H,[CH2]S(=O)(=O)C1CCN(F)CC1 + [H],104.4
C-H,CS(=O)(=O)[C]1CCN(F)CC1 + [H],96.9
C-H,CS(=O)(=O)C1[CH]CN(F)CC1 + [H],101.3

**CS(=O)(=O)C1CCN(S)CC1**

bond,radicals formed,enthalpy of homolysis (kcal/mol)
C-S,[CH3] + O=[S](=O)C1CCN(S)CC1,71.3
C-S,C[S](=O)=O + SN1CC[CH]CC1,71.8
N-S,CS(=O)(=O)C1CC[N]CC1 + [SH],63.6
C-H,[CH2]S(=O)(=O)C1CCN(S)CC1 + [H],104.4
C-H,CS(=O)(=O)[C]1CCN(S)CC1 + [H],97.5
C-H,CS(=O)(=O)C1[CH]CN(S)CC1 + [H],100.4
C-H,CS(=O)(=O)C1C[CH]N(S)CC1 + [H],94.1
S-H,CS(=O)(=O)C1CCN([S])CC1 + [H],71.0

**CS(=O)(=O)C1CCN([N+](=O)[O-])CC1**

bond,radicals formed,enthalpy of homolysis (kcal/mol)
C-S,[CH3] + O=[N+]([O-])N1CCC([S](=O)=O)CC1,71.6
C-S,C[S](=O)=O + O=[N+]([O-])N1CC[CH]CC1,69.9
C-H,[CH2]S(=O)(=O)C1CCN([N+](=O)[O-])CC1 + [H],104.7
C-H,CS(=O)(=O)[C]1CCN([N+](=O)[O-])CC1 + [H],95.8
C-H,CS(=O)(=O)C1[CH]CN([N+](=O)[O-])CC1 + [H],100.0
C-H,CS(=O)(=O)C1C[CH]N([N+](=O)[O-])CC1 + [H],93.5
N-N,CS(=O)(=O)C1CC[N]CC1 + O=[N+][O-],47.7

**CS(=O)(=O)N1CCC(C(=O)O)CC1**

bond,radicals formed,enthalpy of homolysis (kcal/mol)
C-S,[CH3] + O=C(O)C1CCN([S](=O)=O)CC1,73.7
N-S,C[S](=O)=O + O=C(O)C1CC[N]CC1,72.6
C-C,CS(=O)(=O)N1CC[CH]CC1 + O=[C]O,91.4
C-O,CS(=O)(=O)N1CCC([C]=O)CC1 + [OH],109.2
C-H,[CH2]S(=O)(=O)N1CCC(C(=O)O)CC1 + [H],103.5
C-H,CS(=O)(=O)N1[CH]CC(C(=O)O)CC1 + [H],94.5
C-H,CS(=O)(=O)N1C[CH]C(C(=O)O)CC1 + [H],101.5
C-H,CS(=O)(=O)N1CC[C](C(=O)O)CC1 + [H],91.2
O-H,CS(=O)(=O)N1CCC(C([O])=O)CC1 + [H],109.2

**CS(=O)(=O)N1CCC(C(F)(F)F)CC1**

bond,radicals formed,enthalpy of homolysis (kcal/mol)
C-S,[CH3] + O=[S](=O)N1CCC(C(F)(F)F)CC1,73.9
N-S,C[S](=O)=O + FC(F)(F)C1CC[N]CC1,72.4
C-C,CS(=O)(=O)N1CC[CH]CC1 + F[C](F)F,100.1
C-F,CS(=O)(=O)N1CCC([C](F)F)CC1 + [F],127.6
C-H,[CH2]S(=O)(=O)N1CCC(C(F)(F)F)CC1 + [H],103.5
C-H,CS(=O)(=O)N1[CH]CC(C(F)(F)F)CC1 + [H],94.7
C-H,CS(=O)(=O)N1C[CH]C(C(F)(F)F)CC1 + [H],101.9
C-H,CS(=O)(=O)N1CC[C](C(F)(F)F)CC1 + [H],100.0

**CS(=O)(=O)N1CCC(C(N)=O)CC1**

bond,radicals formed,enthalpy of homolysis (kcal/mol)
C-S,[CH3] + NC(=O)C1CCN([S](=O)=O)CC1,73.5
N-S,C[S](=O)=O + NC(=O)C1CC[N]CC1,72.4
C-C,CS(=O)(=O)N1CC[CH]CC1 + N[C]=O,85.7
C-N,CS(=O)(=O)N1CCC([C]=O)CC1 + [NH2],98.2
C-H,[CH2]S(=O)(=O)N1CCC(C(N)=O)CC1 + [H],103.5
C-H,CS(=O)(=O)N1[CH]CC(C(N)=O)CC1 + [H],94.3
C-H,CS(=O)(=O)N1C[CH]C(C(N)=O)CC1 + [H],100.2
C-H,CS(=O)(=O)N1CC[C](C(N)=O)CC1 + [H],92.3
N-H,CS(=O)(=O)N1CCC(C([NH])=O)CC1 + [H],111.6

**CS(=O)(=O)N1CCC(C2CC2)CC1**

bond,radicals formed,enthalpy of homolysis (kcal/mol)
C-S,[CH3] + O=[S](=O)N1CCC(C2CC2)CC1,73.4
N-S,C[S](=O)=O + C1CC(C2CC2)CC[N]1,73.0
C-C,CS(=O)(=O)N1CC[CH]CC1 + [CH]1CC1,98.9
C-H,[CH2]S(=O)(=O)N1CCC(C2CC2)CC1 + [H],103.4
C-H,CS(=O)(=O)N1[CH]CC(C2CC2)CC1 + [H],94.6
C-H,CS(=O)(=O)N1C[CH]C(C2CC2)CC1 + [H],101.1
C-H,CS(=O)(=O)N1CC[C](C2CC2)CC1 + [H],96.6
C-H,CS(=O)(=O)N1CCC([C]2CC2)CC1 + [H],106.8
C-H,CS(=O)(=O)N1CCC(C2[CH]C2)CC1 + [H],108.9

**CS(=O)(=O)N1CCC(CN)CC1**

bond,radicals formed,enthalpy of homolysis (kcal/mol)
C-S,[CH3] + NCC1CCN([S](=O)=O)CC1,73.4
N-S,C[S](=O)=O + NCC1CC[N]CC1,73.1
C-C,CS(=O)(=O)N1CC[CH]CC1 + [CH2]N,82.2
C-N,[CH2]C1CCN(S(C)(=O)=O)CC1 + [NH2],86.2
C-H,[CH2]S(=O)(=O)N1CCC(CN)CC1 + [H],103.4
C-H,CS(=O)(=O)N1[CH]CC(CN)CC1 + [H],95.4
C-H,CS(=O)(=O)N1C[CH]C(CN)CC1 + [H],101.0
C-H,CS(=O)(=O)N1CC[C](CN)CC1 + [H],97.9
C-H,CS(=O)(=O)N1CCC([CH]N)CC1 + [H],94.0
N-H,CS(=O)(=O)N1CCC(C[NH])CC1 + [H],99.2